# Heats of reaction (calculated, isolated molecules, 298.15 K, ±3 kJ/mol)

reaction,reaction enthalpy (kJ/mol),ΔG (kJ/mol)
C=Cc1cncc(C(=O)OC)c1 + O (water) -> C=Cc1cncc(C(=O)O)c1 + CO (methanol),22,16
C=Cc1cncc(C(=O)OC)c1 + ClCl (chlorine) -> C=Cc1cnc(Cl)c(C(=O)OC)c1 + Cl (hydrogen chloride),-107,-104
ClCOc1cccc(C2CC2)c1 + O (water) -> OCOc1cccc(C2CC2)c1 + Cl (hydrogen chloride),0,2
ClCOc1cccc(C2CC2)c1 + ClCl (chlorine) -> ClC(Cl)Oc1cccc(C2CC2)c1 + Cl (hydrogen chloride),-107,-105
O=C(O)C(=O)c1ccc(F)cc1 + O[N+](=O)[O-] (nitric acid) -> O=C(O)C(=O)c1ccc(F)c([N+](=O)[O-])c1 + O (water),-88,-82
O=C(O)C(=O)c1ccc(F)cc1 + O[N+](=O)[O-] (nitric acid) -> O=C(O)C(=O)c1ccc(F)cc1[N+](=O)[O-] + O (water),-98,-91
C=CCOP(OC)OC + Br (hydrogen bromide) -> COP(OC)OCCCBr,-79,-32
C=CCOP(OC)OC + Cl (hydrogen chloride) -> COP(OC)OCCCCl,-69,-22